Enthalpies of homolysis, calculated (isolated molecules, 298.15 K, ±0.7 kcal/mol)

C#Cc1cc2c(Cl)cnc(NC(C)=O)c2c(CNC=O)c1C

bond	radicals formed	enthalpy of homolysis (kcal/mol)
C-C	[C]#C + CC(=O)Nc1ncc(Cl)c2c[c]c(C)c(CNC=O)c12	138.9
C-H	[C]#Cc1cc2c(Cl)cnc(NC(C)=O)c2c(CNC=O)c1C + hydrogen atom ([H])	131.7
C-H	C#Cc1[c]c2c(Cl)cnc(NC(C)=O)c2c(CNC=O)c1C + hydrogen atom ([H])	115.0
C-H	C#Cc1cc2c(Cl)[c]nc(NC(C)=O)c2c(CNC=O)c1C + hydrogen atom ([H])	110.9
N-H	C#Cc1cc2c(Cl)cnc(NC(C)=O)c2c(C[N]C=O)c1C + hydrogen atom ([H])	109.5
C-C	C#Cc1[c]c(CNC=O)c2c(NC(C)=O)ncc(Cl)c2c1 + methyl radical ([CH3])	103.9
C-N	C#Cc1cc2c(Cl)cn[c]c2c(CNC=O)c1C + CC([NH])=O	101.7
C-N	C#Cc1cc2c(Cl)cnc(NC(C)=O)c2c(C[NH])c1C + formyl radical ([CH]=O)	99.2
C-H	C#Cc1cc2c(Cl)cnc(NC([CH2])=O)c2c(CNC=O)c1C + hydrogen atom ([H])	98.0
C-Cl	C#Cc1cc2[c]cnc(NC(C)=O)c2c(CNC=O)c1C + chlorine atom ([Cl])	97.2
N-H	C#Cc1cc2c(Cl)cnc([N]C(C)=O)c2c(CNC=O)c1C + hydrogen atom ([H])	95.2
C-H	C#Cc1cc2c(Cl)cnc(NC(C)=O)c2c(CN[C]=O)c1C + hydrogen atom ([H])	94.2
C-C	C#Cc1cc2c(Cl)cnc(N[C]=O)c2c(CNC=O)c1C + methyl radical ([CH3])	90.4
C-C	C#Cc1cc2c(Cl)cnc(NC(C)=O)c2[c]c1C + [CH2]NC=O	90.4
C-H	C#Cc1cc2c(Cl)cnc(NC(C)=O)c2c(CNC=O)c1[CH2] + hydrogen atom ([H])	88.4
C-N	C#Cc1cc2c(Cl)cnc(NC(C)=O)c2c([CH2])c1C + [NH]C=O	85.0
C-H	C#Cc1cc2c(Cl)cnc(NC(C)=O)c2c([CH]NC=O)c1C + hydrogen atom ([H])	83.6
C-N	C#Cc1cc2c(Cl)cnc([NH])c2c(CNC=O)c1C + acetyl radical (C[C]=O)	76.0

CC(O)(C#N)c1ccc([N+](=O)[O-])cc1

bond	radicals formed	enthalpy of homolysis (kcal/mol)
C-H	CC(O)(C#N)c1c[c]c([N+](=O)[O-])cc1 + hydrogen atom ([H])	115.7
C-H	CC(O)(C#N)c1[c]cc([N+](=O)[O-])cc1 + hydrogen atom ([H])	114.2
O-H	CC([O])(C#N)c1ccc([N+](=O)[O-])cc1 + hydrogen atom ([H])	108.8
C-H	[CH2]C(O)(C#N)c1ccc([N+](=O)[O-])cc1 + hydrogen atom ([H])	104.2
C-C	C[C](O)c1ccc([N+](=O)[O-])cc1 + [C]#N	97.7
C-C	C[C](O)C#N + O=[N+]([O-])c1cc[c]cc1	88.4
C-O	C[C](C#N)c1ccc([N+](=O)[O-])cc1 + hydroxyl radical ([OH])	75.1
C-N	CC(O)(C#N)c1cc[c]cc1 + O=[N+][O-]	72.8
C-C	methyl radical ([CH3]) + N#C[C](O)c1ccc([N+](=O)[O-])cc1	68.7